# Geometry and vibrations (computed, gas phase, Å, at the energy minimum)

## COC(CO)(OC)C1CC1, C7H14O3

Frequencies (harmonic, cm-1): 88, 96, 112, 141, 180, 189, 193, 226, 248, 302, 345, 385, 396, 440, 470, 581, 631, 740, 796, 837, 884, 924, 941, 1033, 1059, 1075, 1082, 1092, 1107, 1130, 1144, 1185, 1186, 1190, 1209, 1222, 1227, 1236, 1248, 1281, 1382, 1419, 1444, 1464, 1474, 1483, 1499, 1500, 1506, 1513, 1515, 1526, 3023, 3036, 3041, 3107, 3111, 3117, 3144, 3147, 3151, 3155, 3172, 3242, 3255, 3806
Zero-point energy: 550.8 kJ/mol
Entropy at 298.15 K (vibrations below 60 cm^-1 counted as 60): 431.7 J/(mol K)
Rotational constants (GHz): 1.709, 1.122, 1.009

24
C7H14O3
C -1.105 1.939 0.705
O 0.001 1.121 0.347
C -0.269 -0.238 0.142
C -0.991 -0.917 1.311
O -2.372 -0.637 1.363
O -1.141 -0.431 -0.957
C -0.671 0.080 -2.194
C 1.063 -0.916 -0.075
C 2.210 -0.619 0.851
C 2.261 -0.164 -0.578
H -1.928 1.820 0.000
H -0.739 2.961 0.668
H -1.466 1.711 1.706
H -0.547 -0.569 2.242
H -0.816 -1.993 1.228
H -2.694 -0.734 0.461
H 0.210 -0.463 -2.537
H -0.427 1.139 -2.111
H -1.480 -0.054 -2.906
H 0.958 -1.942 -0.402
H 2.838 -1.443 1.152
H 2.047 0.144 1.597
H 2.923 -0.684 -1.254
H 2.136 0.891 -0.759

## C1CC[C@@]23NCCC[C@@H]2NCC[C@@H]3CSC1, C13H24N2S

Frequencies (harmonic, cm-1): 81, 86, 107, 153, 167, 192, 235, 242, 277, 303, 313, 333, 339, 360, 405, 419, 428, 438, 480, 502, 516, 564, 589, 646, 669, 692, 752, 777, 780, 800, 831, 856, 868, 874, 892, 910, 926, 941, 957, 984, 1005, 1012, 1024, 1040, 1068, 1084, 1096, 1104, 1112, 1128, 1132, 1157, 1164, 1182, 1193, 1198, 1207, 1221, 1241, 1260, 1272, 1284, 1299, 1304, 1312, 1334, 1342, 1349, 1359, 1363, 1367, 1374, 1384, 1386, 1389, 1392, 1396, 1405, 1466, 1475, 1479, 1484, 1488, 1493, 1496, 1498, 1506, 1523, 1524, 1528, 2958, 3010, 3014, 3018, 3019, 3022, 3036, 3039, 3049, 3056, 3056, 3060, 3070, 3073, 3078, 3084, 3085, 3095, 3100, 3101, 3118, 3121, 3508, 3545
Zero-point energy: 962.4 kJ/mol
Entropy at 298.15 K (vibrations below 60 cm^-1 counted as 60): 486.0 J/(mol K)
Rotational constants (GHz): 0.779, 0.385, 0.309

40
C13H24N2S
C 0.927 -3.299 0.344
C 1.519 -1.894 0.245
C 0.765 -0.963 -0.721
C 0.028 0.261 -0.121
N 0.894 1.155 0.656
C 2.054 1.663 -0.073
C 1.586 2.512 -1.243
C 0.627 1.723 -2.131
C -0.513 1.106 -1.316
N -1.418 2.186 -0.940
C -2.549 1.706 -0.161
C -2.108 0.980 1.095
C -1.170 -0.183 0.765
C -0.788 -0.880 2.086
S -1.104 -2.664 2.215
C -0.565 -3.346 0.635
H 1.091 -3.817 -0.607
H 1.458 -3.864 1.112
H 2.553 -1.994 -0.089
H 1.584 -1.458 1.240
H 1.476 -0.600 -1.459
H 0.031 -1.537 -1.292
H 1.203 0.700 1.503
H 2.643 2.264 0.619
H 2.708 0.860 -0.442
H 1.093 3.405 -0.855
H 2.445 2.851 -1.824
H 1.180 0.948 -2.662
H 0.182 2.372 -2.884
H -1.085 0.429 -1.960
H -0.901 2.842 -0.366
H -3.191 2.553 0.082
H -3.131 1.031 -0.796
H -1.595 1.681 1.759
H -2.972 0.584 1.634
H -1.748 -0.888 0.158
H -1.412 -0.481 2.886
H 0.238 -0.679 2.383
H -0.898 -4.383 0.689
H -1.138 -2.881 -0.166

## C1CC[C@@]23NCCC[C@H]2NCC[C@H]3CSC1, C13H24N2S

Frequencies (harmonic, cm-1): 80, 107, 148, 154, 173, 191, 233, 238, 277, 285, 302, 326, 334, 367, 377, 402, 439, 448, 463, 474, 508, 564, 583, 604, 634, 658, 692, 766, 784, 811, 836, 855, 867, 876, 900, 910, 922, 934, 967, 982, 1010, 1011, 1032, 1054, 1059, 1078, 1082, 1116, 1122, 1138, 1152, 1168, 1177, 1194, 1200, 1216, 1217, 1239, 1246, 1258, 1278, 1281, 1295, 1308, 1325, 1332, 1343, 1351, 1360, 1371, 1375, 1382, 1387, 1394, 1398, 1406, 1410, 1425, 1461, 1463, 1472, 1480, 1483, 1488, 1492, 1506, 1508, 1511, 1514, 1521, 2871, 2931, 2975, 3018, 3018, 3021, 3026, 3028, 3031, 3039, 3043, 3052, 3068, 3070, 3076, 3078, 3080, 3084, 3084, 3097, 3104, 3122, 3515, 3534
Zero-point energy: 960.2 kJ/mol
Entropy at 298.15 K (vibrations below 60 cm^-1 counted as 60): 483.9 J/(mol K)
Rotational constants (GHz): 0.698, 0.427, 0.342

40
C13H24N2S
C -0.991 2.678 -0.742
C -0.856 2.076 0.669
C 0.199 0.985 0.878
C 0.208 -0.257 -0.026
N 0.602 0.132 -1.383
C 1.989 0.545 -1.553
C 3.022 -0.422 -0.981
C 2.668 -0.781 0.456
C 1.239 -1.293 0.517
N 0.891 -1.725 1.861
C -0.341 -2.498 1.839
C -1.459 -1.628 1.296
C -1.134 -1.026 -0.080
C -2.426 -0.358 -0.576
S -2.434 0.600 -2.108
C -2.266 2.289 -1.484
H -0.127 2.422 -1.351
H -1.020 3.767 -0.653
H -0.582 2.878 1.357
H -1.832 1.733 1.016
H 1.176 1.461 0.787
H 0.144 0.642 1.912
H 0.359 -0.592 -2.045
H 2.120 1.523 -1.082
H 2.154 0.694 -2.620
H 3.035 -1.333 -1.586
H 4.019 0.019 -1.037
H 3.340 -1.558 0.832
H 2.785 0.082 1.113
H 1.175 -2.144 -0.189
H 1.647 -2.278 2.245
H -0.575 -2.829 2.851
H -0.248 -3.394 1.204
H -1.658 -0.817 2.001
H -2.374 -2.218 1.218
H -0.942 -1.862 -0.766
H -2.869 0.263 0.202
H -3.137 -1.168 -0.752
H -3.136 2.497 -0.856
H -2.369 2.897 -2.384